Calculated enthalpies of isomers (gas phase, 298.15 K):

C8H16N2 (±0.02 eV)

isomer	relative enthalpy (eV)
NC[C@H]1CCC=C[C@@H]1CN	0.000
CN(C)[C@H]1C=CCC[C@@H]1N	0.345
CN(C)[C@H]1CCC=C[C@@H]1N	0.378
CN(C)/C=C/[C@H]1C[C@@H]1CN	1.368
CN(C)C1=C[C@H](N(C)C)C1	1.646
CN(C)[C@H]1N[C@@H]1C1CCC1	1.737

C5H9NO2 (±0.008 eV)

isomer	relative enthalpy (eV)
NCC/C=C/C(=O)O	0.000
NCC/C=C\C(=O)O	0.031

C8H10N6O3S2 (±0.04 eV)

isomer	relative enthalpy (eV)
CS(=O)(=O)c1[nH]ccc1C(=O)N(CN)c1nnsn1	0.000
Cc1[nH]c(Oc2cc(S(N)(=O)=O)c(S)nn2)nc1N	0.287

C13H18N2O2 (±0.012 eV)

isomer	relative enthalpy (eV)
C(/Cc1ccon1)=N\[C@]12CCCC[C@H]1OCC2	0.000
C(/Cc1ccon1)=N\[C@]12CCCC[C@@H]1OCC2	0.151
C(/Cc1ccon1)=N/[C@]12CCCC[C@H]1OCC2	0.336
C(/Cc1ccon1)=N/[C@]12CCCC[C@@H]1OCC2	0.350